Vibrations (calculated, gas phase, harmonic):

**O=C[C@H]1C(=O)OC[C@@H]1c1ccco1, C9H8O4**

Vibrational wavenumbers, cm⁻¹: 39, 45, 81, 104, 141, 194, 208, 279, 334, 354, 492, 552, 608, 641, 662, 689, 710, 750, 803, 824, 832, 883, 899, 927, 956, 974, 1030, 1052, 1074, 1081, 1106, 1143, 1181, 1195, 1217, 1236, 1247, 1273, 1288, 1333, 1372, 1402, 1415, 1428, 1532, 1555, 1655, 1777, 1842, 2991, 3050, 3078, 3092, 3151, 3261, 3272, 3294
Zero-point energy: 4.315 eV
Entropy at 298.15 K (vibrations below 60 cm^-1 counted as 60): 439.0 J/(mol K)
Rotational constants (GHz): 1.499, 0.566, 0.475

**O=C[C@H]1COC(=O)[C@H]1C(F)(F)F, C6H5F3O3**

Vibrational wavenumbers, cm⁻¹: 50, 68, 85, 155, 178, 203, 235, 312, 316, 385, 493, 537, 545, 568, 646, 694, 717, 746, 851, 887, 910, 961, 1069, 1075, 1078, 1140, 1167, 1200, 1225, 1239, 1266, 1282, 1314, 1351, 1391, 1412, 1427, 1535, 1778, 1860, 2978, 3042, 3104, 3133, 3166
Zero-point energy: 3.086 eV
Entropy at 298.15 K (vibrations below 60 cm^-1 counted as 60): 425.2 J/(mol K)
Rotational constants (GHz): 1.227, 1.016, 0.663